**Calculated bond dissociation enthalpies (isolated molecules, 298.15 K, ±2 kJ/mol)**

CC(C)COS(=O)(=O)O:

bond,radicals formed,bond dissociation enthalpy (kJ/mol)
C-C,methyl radical ([CH3]) + C[CH]COS(=O)(=O)O,374
C-C,isopropyl radical (C[CH]C) + [CH2]OS(=O)(=O)O,383
C-O,[CH2]C(C)C + [O]S(=O)(=O)O,384
O-S,CC(C)C[O] + O=[S](=O)O,356
O-S,CC(C)CO[S](=O)=O + hydroxyl radical ([OH]),390
C-H,[CH2]C(C)COS(=O)(=O)O + hydrogen atom ([H]),428
C-H,C[C](C)COS(=O)(=O)O + hydrogen atom ([H]),406
C-H,CC(C)[CH]OS(=O)(=O)O + hydrogen atom ([H]),419
O-H,CC(C)COS([O])(=O)=O + hydrogen atom ([H]),455

CCCOS(=O)(=O)O:

bond,radicals formed,bond dissociation enthalpy (kJ/mol)
C-C,methyl radical ([CH3]) + [CH2]COS(=O)(=O)O,382
C-C,ethyl radical ([CH2]C) + [CH2]OS(=O)(=O)O,386
C-O,[CH2]CC + [O]S(=O)(=O)O,383
O-S,CCC[O] + O=[S](=O)O,357
O-S,CCCO[S](=O)=O + hydroxyl radical ([OH]),390
C-H,[CH2]CCOS(=O)(=O)O + hydrogen atom ([H]),427
C-H,C[CH]COS(=O)(=O)O + hydrogen atom ([H]),417
C-H,CC[CH]OS(=O)(=O)O + hydrogen atom ([H]),419
O-H,CCCOS([O])(=O)=O + hydrogen atom ([H]),455

CN(C)COS(=O)(=O)O:

bond,radicals formed,bond dissociation enthalpy (kJ/mol)
C-N,methyl radical ([CH3]) + C[N]COS(=O)(=O)O,340
C-N,C[N]C + [CH2]OS(=O)(=O)O,376
C-O,[CH2]N(C)C + [O]S(=O)(=O)O,378
O-S,CN(C)C[O] + O=[S](=O)O,369
O-S,CN(C)CO[S](=O)=O + hydroxyl radical ([OH]),400
C-H,[CH2]N(C)COS(=O)(=O)O + hydrogen atom ([H]),405
C-H,CN(C)[CH]OS(=O)(=O)O + hydrogen atom ([H]),411
O-H,CN(C)COS([O])(=O)=O + hydrogen atom ([H]),420